**Calculated geometry and vibrations (isolated molecules, Å, at the energy minimum)**

**CC(=O)N[C@@H]1C[C@@H](C)[C@H]1C, C8H15NO**

Vibrational wavenumbers, cm⁻¹: 12, 57, 76, 81, 178, 198, 241, 255, 275, 301, 345, 405, 431, 458, 533, 588, 630, 709, 796, 817, 888, 906, 956, 964, 993, 1009, 1041, 1058, 1083, 1107, 1141, 1165, 1204, 1211, 1237, 1263, 1271, 1286, 1291, 1362, 1375, 1399, 1411, 1420, 1421, 1479, 1491, 1496, 1497, 1498, 1509, 1512, 1552, 1746, 3031, 3032, 3035, 3047, 3054, 3074, 3102, 3107, 3108, 3110, 3116, 3120, 3133, 3153, 3645
Zero-point energy: 583 kJ/mol
Entropy at 298.15 K (vibrations below 60 cm^-1 counted as 60): 442.8 J/(mol K)
Rotational constants (GHz): 2.625, 0.729, 0.661

25
CC(=O)N[C@@H]1C[C@@H](C)[C@H]1C C8H15NO
C 2.655 2.539 -1.213
C 1.683 1.385 -1.273
O 1.768 0.516 -2.122
N 0.720 1.380 -0.310
C -0.246 0.323 -0.189
C -1.620 0.664 0.409
C -1.622 -0.735 1.076
C -2.367 -1.780 0.266
C -0.075 -0.755 0.903
C 0.655 -2.031 0.555
H 2.322 3.347 -0.565
H 3.612 2.166 -0.851
H 2.804 2.916 -2.221
H 0.738 2.099 0.391
H -0.330 -0.141 -1.170
H -2.428 0.902 -0.281
H -1.536 1.457 1.154
H -1.966 -0.754 2.109
H -3.440 -1.596 0.305
H -2.067 -1.766 -0.783
H -2.182 -2.783 0.651
H 0.376 -0.283 1.781
H 1.703 -1.821 0.337
H 0.226 -2.499 -0.330
H 0.617 -2.751 1.373

**CC(=O)N[C@@H]1C[C@H](C)[C@@H]1C, C8H15NO**

Vibrational wavenumbers, cm⁻¹: 30, 46, 73, 83, 179, 214, 247, 260, 270, 325, 346, 387, 403, 488, 533, 608, 653, 668, 780, 819, 892, 901, 954, 966, 1003, 1007, 1042, 1052, 1059, 1107, 1153, 1179, 1185, 1215, 1242, 1262, 1278, 1286, 1302, 1370, 1379, 1392, 1407, 1416, 1424, 1480, 1492, 1496, 1497, 1498, 1509, 1512, 1541, 1742, 3031, 3033, 3041, 3056, 3057, 3084, 3094, 3104, 3107, 3111, 3114, 3120, 3140, 3149, 3657
Zero-point energy: 583 kJ/mol
Entropy at 298.15 K (vibrations below 60 cm^-1 counted as 60): 441.3 J/(mol K)
Rotational constants (GHz): 3.039, 0.711, 0.682

25
CC(=O)N[C@@H]1C[C@H](C)[C@@H]1C C8H15NO
C 1.245 1.696 3.110
C 0.180 0.946 2.348
O -1.009 1.105 2.568
N 0.623 0.069 1.411
C -0.301 -0.671 0.592
C 0.304 -1.675 -0.397
C -0.818 -1.290 -1.390
C -0.496 -1.246 -2.867
C -1.016 0.033 -0.595
C -0.256 1.227 -1.134
H 2.249 1.518 2.729
H 1.022 2.758 3.062
H 1.202 1.392 4.153
H 1.602 0.034 1.195
H -1.041 -1.138 1.239
H 0.392 -2.712 -0.084
H 1.273 -1.328 -0.764
H -1.681 -1.935 -1.219
H 0.370 -0.613 -3.065
H -1.335 -0.855 -3.443
H -0.270 -2.245 -3.241
H -2.049 0.311 -0.395
H -0.294 2.049 -0.420
H -0.690 1.573 -2.072
H 0.794 0.996 -1.321

**Clc1cnc(C2CC2)cn1, C7H7ClN2**

Vibrational wavenumbers, cm⁻¹: 58, 94, 156, 229, 295, 348, 401, 424, 482, 562, 640, 660, 786, 793, 832, 836, 898, 930, 941, 954, 1043, 1058, 1081, 1091, 1129, 1159, 1183, 1212, 1222, 1255, 1322, 1331, 1434, 1462, 1500, 1505, 1570, 1612, 3151, 3153, 3181, 3186, 3198, 3243, 3255
Zero-point energy: 340 kJ/mol
Entropy at 298.15 K (vibrations below 60 cm^-1 counted as 60): 384.2 J/(mol K)
Rotational constants (GHz): 4.233, 0.570, 0.523

17
Clc1cnc(C2CC2)cn1 C7H7ClN2
Cl 1.599 2.446 3.456
C 0.893 1.652 2.094
C 1.264 0.341 1.804
N 0.743 -0.303 0.767
C -0.148 0.357 0.017
C -0.742 -0.337 -1.141
C -1.005 -1.821 -1.048
C 0.103 -1.321 -1.914
C -0.499 1.670 0.331
N 0.020 2.324 1.371
H 1.985 -0.180 2.418
H -1.450 0.251 -1.707
H -0.726 -2.289 -0.117
H -1.902 -2.192 -1.519
H 1.109 -1.461 -1.552
H -0.026 -1.346 -2.985
H -1.217 2.210 -0.272

**CC(C)[C@@H](CN)CC#N, C7H14N2**

Vibrational wavenumbers, cm⁻¹: 40, 64, 108, 146, 190, 228, 234, 249, 309, 347, 367, 400, 412, 458, 487, 651, 777, 850, 874, 906, 926, 935, 962, 978, 1041, 1056, 1128, 1153, 1173, 1185, 1203, 1253, 1284, 1313, 1358, 1365, 1375, 1397, 1408, 1425, 1430, 1487, 1493, 1506, 1511, 1514, 1529, 1673, 2290, 2993, 3015, 3029, 3030, 3036, 3082, 3102, 3106, 3108, 3118, 3127, 3128, 3512, 3595
Zero-point energy: 541 kJ/mol
Entropy at 298.15 K (vibrations below 60 cm^-1 counted as 60): 424.8 J/(mol K)
Rotational constants (GHz): 1.789, 1.314, 0.922

23
CC(C)[C@@H](CN)CC#N C7H14N2
C 1.438 -1.539 0.741
C 0.040 -0.945 0.586
C -0.704 -1.052 1.914
C 0.103 0.502 0.078
C 0.830 0.598 -1.265
N 0.793 1.961 -1.801
C -1.285 1.151 -0.026
C -2.140 0.460 -0.993
N -2.778 -0.101 -1.779
H 1.966 -1.614 -0.207
H 2.039 -0.928 1.418
H 1.377 -2.541 1.163
H -0.504 -1.535 -0.159
H -1.758 -0.795 1.824
H -0.254 -0.396 2.662
H -0.652 -2.072 2.294
H 0.659 1.103 0.804
H 0.401 -0.142 -1.951
H 1.873 0.332 -1.116
H -0.046 2.107 -2.346
H 1.565 2.102 -2.437
H -1.175 2.187 -0.342
H -1.789 1.157 0.938

**CS(=O)(=O)[C@@H](F)Cl, C2H4ClFO2S**

Vibrational wavenumbers, cm⁻¹: 61, 169, 177, 202, 282, 314, 389, 434, 439, 531, 683, 813, 869, 976, 978, 1111, 1172, 1254, 1322, 1355, 1402, 1457, 1464, 3068, 3119, 3172, 3189
Zero-point energy: 182 kJ/mol
Entropy at 298.15 K (vibrations below 60 cm^-1 counted as 60): 367.9 J/(mol K)
Rotational constants (GHz): 2.773, 1.515, 1.289

11
CS(=O)(=O)[C@@H](F)Cl C2H4ClFO2S
C -1.404 -0.113 -0.263
S 0.282 -0.284 -0.738
O 0.618 -1.667 -0.852
O 0.567 0.635 -1.793
C 1.185 0.353 0.708
F 0.828 1.642 0.913
Cl 0.861 -0.595 2.146
H -1.976 -0.458 -1.121
H -1.606 0.935 -0.065
H -1.598 -0.737 0.603
H 2.243 0.289 0.462

**F/C=C\C=N/CF, C4H5F2N**

Vibrational wavenumbers, cm⁻¹: 48, 90, 142, 214, 321, 425, 543, 594, 746, 795, 934, 943, 989, 1042, 1107, 1109, 1172, 1266, 1295, 1384, 1429, 1448, 1504, 1667, 1706, 3024, 3080, 3156, 3209, 3232
Zero-point energy: 231 kJ/mol
Entropy at 298.15 K (vibrations below 60 cm^-1 counted as 60): 355.3 J/(mol K)
Rotational constants (GHz): 12.730, 0.975, 0.911

12
F/C=C\C=N/CF C4H5F2N
F 1.826 -0.869 2.266
C 1.911 -0.146 1.148
C 0.862 0.037 0.346
C -0.457 -0.530 0.620
N -1.507 -0.396 -0.092
C -1.435 0.380 -1.290
F -2.679 0.402 -1.873
H 2.901 0.253 0.986
H 1.032 0.637 -0.535
H -0.549 -1.125 1.522
H -1.158 1.416 -1.085
H -0.747 -0.061 -2.014